Isomers, computed (isolated molecules, 298.15 K):

C7H9FO3 (±0.009 eV):

isomer,ΔH relative to the lowest isomer listed (eV)
CC(=O)[C@@H]1COC(=O)[C@@H]1CF,0.072
CC(=O)[C@@H]1COC(=O)[C@H]1CF,0.000

C17H30FN3O3 (±0.015 eV):

isomer,ΔH relative to the lowest isomer listed (eV)
COC[C@@H]1[C@H](/C=C\N2CO[C@H](O[C@@]3(N)CCCNCC3)C2)C[C@@H]1F,0.120
COC[C@@H]1[C@H](/C=C\N2CO[C@@H](O[C@]3(N)CCCNCC3)C2)C[C@@H]1F,0.000
COC[C@@H]1[C@H](/C=C/N2CO[C@H](O[C@@]3(N)CCCNCC3)C2)C[C@@H]1F,0.118
COC[C@@H]1[C@@H](F)C[C@@H]1/C=C/N1CO[C@H](O[C@@]2(N)CCCNCC2)C1,0.049

C14H18O2S (±0.03 eV):

isomer,ΔH relative to the lowest isomer listed (eV)
C=C[C@@H](S/C=C\CCO)c1ccc(OC)cc1,0.805
C=C[C@@H](OC/C=C/c1ccc(OC)cc1)SC,1.045
COc1ccc(CC(=O)SCC2CCC2)cc1,0.000

C4H7NO5S (±0.02 eV):

isomer,ΔH relative to the lowest isomer listed (eV)
CSCOC(=O)[C@@H](O)[N+](=O)[O-],2.669
O=CCS(=O)(=O)NCC(=O)O,0.000
N#CC[C@@H](O)COS(=O)(=O)O,0.115
C[S@@](=O)[C@H](O)C(=O)C[N+](=O)[O-],3.627

C15H18N2S (±0.03 eV):

isomer,ΔH relative to the lowest isomer listed (eV)
c1cnc2cc(CCCN3CCSC3)ccc2c1,0.000
C(=N\c1cc2ccsc2cn1)/C1CCCCCC1,0.145

C5H6F2O2 (±0.018 eV):

isomer,ΔH relative to the lowest isomer listed (eV)
O=C(O)[C@@H]1C[C@H]1C(F)F,0.000
FC(F)[C@@H]1C=CCOO1,3.305

C15H14N4O (±0.04 eV):

isomer,ΔH relative to the lowest isomer listed (eV)
C[C@@H](c1cnn[nH]1)c1cccc2c(/C=N/O)cccc12,2.707
O=C[C@@]1(C#Cc2ccccc2)Cc2n[nH]nc2CCN1,3.297
N[C@@H](COc1cccnc1)c1ncnc2ccccc12,0.929
Oc1cc(CCCc2cccc3cnncc23)cnn1,2.067
c1nc2c(c(Oc3ccc4nc[nH]c4c3)n1)CCCC2,0.000
C=Cc1ccc(C)cc1/C=C(\O)[C@@H](C#N)c1nnc[nH]1,2.041

C13H17F3N4O4 (±0.04 eV):

isomer,ΔH relative to the lowest isomer listed (eV)
COC(=O)[C@@]1(Oc2c(OC(F)(F)F)ccnc2N)CC[C@H](N)NC1,0.000
COC(=O)[C@@H](O)[C@H]1CN[C@H](/C(=C\n2ccnc2)OC(F)(F)F)NC1,1.163
CN(c1nnco1)[C@@]12CCC[C@@](C)(OC(F)(F)F)[C@@H]1C[C@H]2[N+](=O)[O-],3.907